Isomers, calculated (isolated molecules, 298.15 K)

**C8H8FN5OS (±3 kJ/mol)**

isomer	ΔH relative to the lowest isomer listed (kJ/mol)
F/C(=C/c1ncon1)CCCc1nnsn1	246
NNc1snnc1[C@H](O)c1ccc(F)cn1	230
Cc1ncsc1Cn1nc(F)nc1C(N)=O	0

**C13H15NO2 (±1.1 kJ/mol)**

isomer	ΔH relative to the lowest isomer listed (kJ/mol)
C=C[C@H](N/C=C\Cc1ccccc1)C(=O)O	9
C=C[C@H](N/C=C/Cc1ccccc1)C(=O)O	0

**C8H8BrNO5 (±1 kJ/mol)**

isomer	ΔH relative to the lowest isomer listed (kJ/mol)
CO[C@H]1[C@@H](Oc2conc2Br)[C@H]1C(=O)O	15
CO[C@H]1[C@@H](Oc2conc2Br)[C@@H]1C(=O)O	2
CO[C@H]1[C@H](Oc2conc2Br)[C@@H]1C(=O)O	0
CO[C@H]1[C@H](Oc2conc2Br)[C@H]1C(=O)O	0

**C18H34BrNO3 (±1.4 kJ/mol)**

isomer	ΔH relative to the lowest isomer listed (kJ/mol)
CO[C@H]1CC[C@H]([C@H](Br)O[C@H]2CCCN2)[C@H](C[C@H](O)C(C)(C)C)C1	24
CO[C@H]1CC[C@H]([C@H](Br)O[C@H]2CCCN2)[C@@H](C[C@@H](O)C(C)(C)C)C1	11
CO[C@H]1CC[C@H]([C@H](Br)O[C@H]2CCCN2)[C@@H](C[C@H](O)C(C)(C)C)C1	6
CO[C@H]1CC[C@H]([C@@H](Br)O[C@H]2CCCN2)[C@H](C[C@H](O)C(C)(C)C)C1	0

**C9H14O (±1.9 kJ/mol)**

isomer	ΔH relative to the lowest isomer listed (kJ/mol)
COCC=C=CCC1CC1	164
COCCC#CC1CCC1	146
C#C[C@@H]1CC[C@@H](CO)CC1	12
O=C(CC1CCC1)C1CC1	9
CC(C)/C=C/[C@H]1C[C@@H]1C=O	0

**C7H11NO2 (±1.9 kJ/mol)**

isomer	ΔH relative to the lowest isomer listed (kJ/mol)
C#CC[C@H](CN)C(=O)OC	172
O=C(CC1CC1)/N=C/CO	152
C=CC[C@H]1O[C@@H]1NC(C)=O	135
C=C(C)C(=O)/C=C\[C@H](N)O	117
CCN1C[C@H](C=O)CC1=O	0